# Computed bond dissociation enthalpies (gas phase, 298.15 K, from a machine-learned potential, ±2 kJ/mol)

## c1ccc(-c2ccc(-c3ccccc3)cc2)cc1

bond	radicals formed	bond dissociation enthalpy (kJ/mol)
C-C	phenyl radical ([c]1ccccc1) + [c]1ccc(-c2ccccc2)cc1	495.6
C-H	[c]1ccc(-c2ccc(-c3ccccc3)cc2)cc1 + hydrogen atom ([H])	472.6
C-H	[c]1cccc(-c2ccc(-c3ccccc3)cc2)c1 + hydrogen atom ([H])	470.9
C-H	[c]1ccccc1-c1ccc(-c2ccccc2)cc1 + hydrogen atom ([H])	470.5
C-H	[c]1cc(-c2ccccc2)ccc1-c1ccccc1 + hydrogen atom ([H])	470.5

## CSCC1CCC1

bond	radicals formed	bond dissociation enthalpy (kJ/mol)
C-S	methyl radical ([CH3]) + [S]CC1CCC1	306.7
C-S	C[S] + [CH2]C1CCC1	302.2
C-C	[CH2]SC + [CH]1CCC1	347.0
C-H	[CH2]SCC1CCC1 + hydrogen atom ([H])	390.1
C-H	CS[CH]C1CCC1 + hydrogen atom ([H])	385.3
C-H	CSC[C]1CCC1 + hydrogen atom ([H])	408.1
C-H	CSCC1[CH]CC1 + hydrogen atom ([H])	420.5
C-H	CSCC1C[CH]C1 + hydrogen atom ([H])	418.2